## Conformers of CC(=O)NC(F)(F)[C@H]1CCc2ccc([C@H](C)c3nnn[nH]3)cc21 (computed, isolated molecules, atoms numbered as in the SMILES, hydrogens last, from a machine-learned potential, ±0.1 kcal/mol)

conformer: shape, ΔE (kcal/mol)
1: C1-C2-N4-C5 -173°; C2-N4-C5-F6 155°; N4-C5-C8-C9 -54°; C13-C14-C15-C16 -114°; C14-C15-C17-N18 167°; hydrogen bond N21-H···O3 1.86 Å, 0.00
2: C1-C2-N4-C5 173°; C2-N4-C5-F6 -41°; N4-C5-C8-C9 -175°; C13-C14-C15-C16 -115°; C14-C15-C17-N18 164°; hydrogen bond N21-H···O3 1.90 Å, 0.27
3: C1-C2-N4-C5 -173°; C2-N4-C5-F6 -174°; N4-C5-C8-C9 -170°; C13-C14-C15-C16 -116°; C14-C15-C17-N18 146°, 1.13
4: C1-C2-N4-C5 -175°; C2-N4-C5-F6 -175°; N4-C5-C8-C9 -170°; C13-C14-C15-C16 70°; C14-C15-C17-N18 147°, 3.27
5: C1-C2-N4-C5 168°; C2-N4-C5-F6 174°; N4-C5-C8-C9 50°; C13-C14-C15-C16 -120°; C14-C15-C17-N18 173°, 3.30